Computed vibrations (gas phase, harmonic):

2-dihydroxyborylthiophene (OB(O)c1cccs1), C4H5BO2S:

Vibrational wavenumbers, cm⁻¹: 41, 136, 144, 326, 394, 448, 483, 548, 551, 589, 664, 675, 726, 771, 865, 875, 932, 990, 1028, 1048, 1085, 1107, 1243, 1341, 1397, 1424, 1466, 1559, 3215, 3228, 3254, 3861, 3886
Zero-point energy: 2.498 eV
Entropy at 298.15 K (vibrations below 60 cm^-1 counted as 60): 362.6 J/(mol K)
Rotational constants (GHz): 3.612, 1.297, 0.954

CN1CN[C@H](P(C)C)[C@H](O)[C@H]1/C=N\c1ccno1, C11H19N4O2P:

Vibrational wavenumbers, cm⁻¹: 15, 37, 43, 65, 89, 114, 127, 147, 174, 188, 192, 224, 234, 241, 251, 265, 278, 295, 321, 338, 381, 417, 448, 493, 495, 565, 598, 632, 640, 688, 692, 709, 722, 732, 769, 806, 822, 836, 866, 899, 908, 915, 923, 926, 933, 962, 966, 1000, 1004, 1036, 1045, 1069, 1098, 1101, 1124, 1159, 1162, 1180, 1216, 1234, 1240, 1248, 1272, 1291, 1313, 1315, 1328, 1345, 1358, 1362, 1376, 1411, 1431, 1440, 1462, 1468, 1471, 1477, 1485, 1494, 1499, 1501, 1514, 1523, 1617, 1686, 2966, 2969, 2989, 3022, 3024, 3076, 3076, 3088, 3109, 3110, 3112, 3123, 3131, 3132, 3132, 3253, 3294, 3502, 3760
Zero-point energy: 8.344 eV
Entropy at 298.15 K (vibrations below 60 cm^-1 counted as 60): 579.3 J/(mol K)
Rotational constants (GHz): 0.569, 0.254, 0.206

CN1CN[C@H](P(C)C)[C@H](O)[C@@H]1/C=N\c1ccno1, C11H19N4O2P:

Vibrational wavenumbers, cm⁻¹: 19, 35, 48, 76, 98, 109, 120, 167, 195, 206, 211, 228, 245, 258, 267, 280, 298, 301, 319, 346, 383, 423, 455, 490, 497, 571, 624, 633, 657, 678, 693, 709, 724, 730, 786, 807, 813, 836, 871, 888, 915, 919, 925, 930, 939, 960, 972, 1000, 1005, 1015, 1046, 1056, 1095, 1118, 1138, 1156, 1171, 1196, 1215, 1231, 1233, 1250, 1275, 1295, 1308, 1323, 1328, 1347, 1352, 1366, 1370, 1407, 1424, 1427, 1464, 1469, 1476, 1485, 1489, 1499, 1500, 1503, 1508, 1512, 1621, 1702, 2948, 2964, 2992, 3006, 3029, 3035, 3086, 3093, 3115, 3115, 3121, 3122, 3129, 3132, 3140, 3252, 3294, 3522, 3748
Zero-point energy: 8.361 eV
Entropy at 298.15 K (vibrations below 60 cm^-1 counted as 60): 571.5 J/(mol K)
Rotational constants (GHz): 0.567, 0.262, 0.209

O=CCOC(=O)Cc1cccs1, C8H8O3S:

Vibrational wavenumbers, cm⁻¹: 14, 21, 52, 88, 101, 151, 232, 250, 303, 331, 416, 490, 542, 580, 622, 678, 710, 727, 751, 772, 824, 855, 862, 873, 901, 917, 956, 1061, 1095, 1105, 1118, 1149, 1211, 1270, 1294, 1308, 1337, 1396, 1398, 1407, 1458, 1476, 1478, 1578, 1797, 1814, 2937, 3061, 3077, 3118, 3144, 3210, 3226, 3256
Zero-point energy: 4.017 eV
Entropy at 298.15 K (vibrations below 60 cm^-1 counted as 60): 452.8 J/(mol K)
Rotational constants (GHz): 2.122, 0.423, 0.392

O/N=C/[C@]1(C(F)(F)F)CNC[C@H]([C@@H](O)c2ccccc2)C1, C14H17F3N2O2:

Vibrational wavenumbers, cm⁻¹: 8, 32, 46, 69, 86, 93, 112, 130, 157, 175, 200, 229, 252, 278, 286, 301, 322, 340, 360, 386, 394, 396, 414, 421, 460, 497, 518, 539, 566, 584, 598, 622, 628, 662, 715, 724, 778, 787, 824, 861, 865, 894, 920, 936, 942, 960, 961, 985, 993, 997, 1008, 1019, 1047, 1055, 1060, 1077, 1104, 1118, 1167, 1170, 1173, 1175, 1200, 1205, 1216, 1227, 1246, 1263, 1286, 1291, 1314, 1319, 1323, 1348, 1353, 1359, 1370, 1386, 1391, 1425, 1436, 1440, 1485, 1490, 1492, 1504, 1520, 1533, 1634, 1653, 1694, 2944, 2989, 3035, 3046, 3056, 3090, 3107, 3131, 3134, 3176, 3181, 3190, 3196, 3206, 3556, 3832, 3836
Zero-point energy: 8.281 eV
Entropy at 298.15 K (vibrations below 60 cm^-1 counted as 60): 589.2 J/(mol K)
Rotational constants (GHz): 0.456, 0.232, 0.199